Bond lengths and angles of CS(=O)(=O)c1n[nH]c(OC(=O)C2CCCCC2)n1, calculated (gas phase, atoms numbered as in the SMILES, hydrogens last):

bond: length (Å)
C1-S2: 1.760
S2=O3: 1.429
S2=O4: 1.429
S2-C5: 1.771
C5:N6: 1.318
N6:N7: 1.355
N7:C8: 1.344
C8-O9: 1.349
O9-C10: 1.373
C10=O11: 1.201
C10-C12: 1.507
C12-C13: 1.535
C13-C14: 1.524
C14-C15: 1.525
C15-C16: 1.525
C16-C17: 1.527
C8:N18: 1.309
N18:C5: 1.356
C17-C12: 1.528
C1-H19: 1.085
C1-H20: 1.088
C1-H21: 1.085
N7-H22: 1.005
C12-H23: 1.095
C13-H24: 1.092
C13-H25: 1.088
C14-H26: 1.090
C14-H27: 1.095
C15-H28: 1.094
C15-H29: 1.090
C16-H30: 1.092
C16-H31: 1.090
C17-H32: 1.092
C17-H33: 1.089

angle: value (degrees)
C1-S2-O3: 108.8
C1-S2-O4: 108.9
C1-S2-C5: 101.9
O3-S2-O4: 120.4
O3-S2-C5: 107.6
O4-S2-C5: 107.7
S2-C5-N6: 122.1
S2-C5-N18: 121.5
N6-C5-N18: 116.4
C5-N6-N7: 101.5
N6-N7-C8: 109.2
N7-C8-O9: 126.9
N7-C8-N18: 111.7
O9-C8-N18: 121.5